Computed electron affinities of radicals (gas phase, 298.15 K, ±2 kJ/mol)

{"radical": "[CH2]C(=O)NCCC(C)CC", "anion": "[CH2-]C(=O)NCCC(C)CC", "electron_affinity_kj_per_mol": 155}
{"radical": "CCC[C](C)C(=O)OO", "anion": "CCC[C-](C)C(=O)OO", "electron_affinity_kj_per_mol": 186}
{"radical": "CCC(C)C[CH]S(C)(=O)=O", "anion": "CCC(C)C[CH-]S(C)(=O)=O", "electron_affinity_kj_per_mol": 199}
{"radical": "[CH2]S(=O)(=O)CCC(C)CC", "anion": "[CH2-]S(=O)(=O)CCC(C)CC", "electron_affinity_kj_per_mol": 218}
{"radical": "CCCC(C)C(=O)O[O]", "anion": "CCCC(C)C(=O)O[O-]", "electron_affinity_kj_per_mol": 239}
{"radical": "CCC(C)CC[N]C(C)=O", "anion": "CCC(C)CC[N-]C(C)=O", "electron_affinity_kj_per_mol": 261}
{"radical": "CCC(C)OP([O])(=O)O", "anion": "CCC(C)OP(=O)([O-])O", "electron_affinity_kj_per_mol": 411}
{"radical": "CCC(C)OS([O])(=O)=O", "anion": "CCC(C)OS(=O)(=O)[O-]", "electron_affinity_kj_per_mol": 457}